# Conformers (calculated, gas phase, atoms numbered as in the SMILES, hydrogens last, from a machine-learned potential, ±0.1 kcal/mol)

## O[C@@H](C1CNCNC1)[C@@]12CC[C@@H]1C[C@H](Br)C2

conformer: shape | relative energy (kcal/mol)
1: H17-O1-C2-C3 34°; O1-C2-C3-C4 64°; O1-C2-C9-C10 -46°; C2 on C3 axial; hydrogen bond O1-H···N7 1.89 Å | 0.00
2: H17-O1-C2-C3 42°; O1-C2-C3-C4 3°; O1-C2-C9-C10 -174°; C2 on C3 axial; hydrogen bond O1-H···N5 1.94 Å | 0.87
3: H17-O1-C2-C3 52°; O1-C2-C3-C4 46°; O1-C2-C9-C10 65°; C2 on C3 axial; hydrogen bond O1-H···N7 2.08 Å | 2.21
4: H17-O1-C2-C3 -64°; O1-C2-C3-C4 -57°; O1-C2-C9-C10 -48°; C2 on C3 equatorial | 2.41
5: H17-O1-C2-C3 -65°; O1-C2-C3-C4 -180°; O1-C2-C9-C10 58°; C2 on C3 equatorial | 3.59

## O[C@@H](C1CNCNC1)[C@@]12CC[C@H]1C[C@H](Br)C2

1: H17-O1-C2-C3 -26°; O1-C2-C3-C4 53°; O1-C2-C9-C10 -177°; C2 on C3 axial; hydrogen bond O1-H···N5 1.85 Å | 0.00
2: H17-O1-C2-C3 6°; O1-C2-C3-C4 80°; O1-C2-C9-C10 -42°; C2 on C3 axial; hydrogen bond O1-H···N7 1.88 Å | 1.04
3: H17-O1-C2-C3 47°; O1-C2-C3-C4 -3°; O1-C2-C9-C10 70°; C2 on C3 axial; hydrogen bond O1-H···N5 1.99 Å | 1.73
4: H17-O1-C2-C3 -44°; O1-C2-C3-C4 175°; O1-C2-C9-C10 -66°; C2 on C3 equatorial | 1.80
5: H17-O1-C2-C3 -63°; O1-C2-C3-C4 71°; O1-C2-C9-C10 -41°; C2 on C3 equatorial | 2.83